# Electron affinities of radicals, calculated (gas phase, 298.15 K, ±0.6 kcal/mol)

radical: anion, electron affinity (kcal/mol)
- CSC1C[CH]C(=O)C(S(C)(=O)=O)C1: CSC1C[CH-]C(=O)C(S(C)(=O)=O)C1, 56.8
- N#C[CH]C[N+](=O)[O-]: N#C[CH-]C[N+](=O)[O-], 56.8
- [CH2]S(=O)(=O)C1CC(SC)CCC1=O: [CH2-]S(=O)(=O)C1CC(SC)CCC1=O, 61.5
- CSC1CCC(=O)[C](S(C)(=O)=O)C1: CSC1CCC(=O)[C-](S(C)(=O)=O)C1, 70.6